Computed tautomers (isolated molecules, 298.15 K, ±1.9 kJ/mol):

tautomer A: tautomer B, ΔH (A to B) (kJ/mol), ΔG (A to B) (kJ/mol), B at equilibrium (%)
OCC=CC(O)=CC1CC1: O=C(C=CCO)CC1CC1, -27.7, -29.5, >99
OCC=CC(O)=CCc1ccccc1: O=C(C=CCO)CCc1ccccc1, -45.4, -44.1, >99
OCC=C(O)C=CCS: O=C(C=CCS)CCO, -43.7, -41.0, >99
OC(C=CCS)=CCl: O=C(C=CCS)CCl, -17.8, -20.6, >99
OC=C(O)C=CCS: O=C(C=CCS)CO, -33.3, -33.2, >99
O=CC(O)C=CCS: O=C(C=CCS)CO, -24.6, -24.6, >99
O=C(C=CCS)C=[N+]([O-])O: O=C(C=CCS)C[N+](=O)[O-], -35.5, -36.7, >99
O=[N+]([O-])C=C(O)C=CCS: O=C(C=CCS)C[N+](=O)[O-], 0.7, -6.3, 93
[O-][N+](O)=C=C(O)C=CCS: O=C(C=CCS)C[N+](=O)[O-], -199.2, -198.6, >99